A distorted molecule: computed positions (Å), displacements from the relaxed shape (Å), forces (kcal/mol/Å, ±0.2) and work on the way back, half of force times distance (kcal/mol); atoms in the order of the SMILES, hydrogens last

**CS(=O)(=O)C1=C[C@@H]([SiH3])C1**

19
positions, displacements, forces, work
C -2.494 -1.229 0.117 0.004 -0.018 0.002 -22.0 10.3 -13.5 0.2
S -2.126 0.229 -0.812 -0.028 -0.013 -0.006 19.2 42.9 47.8 0.7
O -2.777 1.370 -0.181 -0.003 0.017 0.025 4.3 -29.0 -16.9 0.5
O -2.273 -0.069 -2.188 0.003 -0.007 0.007 -8.8 -5.3 -24.8 0.1
C -0.400 0.489 -0.513 -0.008 0.043 0.005 -6.9 -58.0 -30.1 1.3
C 0.304 1.357 0.175 0.030 -0.025 0.003 -26.4 67.9 39.8 1.2
C 1.637 0.803 -0.120 0.007 0.018 0.022 7.2 -34.4 -16.2 0.5
Si 2.532 0.066 1.334 -0.011 0.002 0.007 13.8 -14.0 -8.2 0.1
C 0.830 -0.323 -1.008 -0.014 -0.045 -0.009 1.4 52.8 -6.2 1.2
H -3.566 -1.394 -0.050 -0.011 0.001 0.014 6.8 -3.6 -2.6 0.1
H -2.356 -1.023 1.148 -0.043 0.002 -0.021 7.1 4.4 20.4 0.4
H -1.894 -2.049 -0.226 0.010 -0.008 0.030 4.6 -8.4 -5.1 0.0
H -0.078 2.233 0.787 -0.033 -0.010 0.046 18.1 -26.1 -19.2 0.6
H 2.314 1.406 -0.728 0.034 -0.024 0.006 -3.1 2.7 0.7 0.1
H 1.635 -0.870 2.038 0.003 0.008 0.029 -0.9 -0.4 -0.2 0.0
H 2.935 1.131 2.234 -0.010 0.004 -0.033 3.7 7.0 8.5 0.1
H 3.765 -0.679 0.860 0.021 -0.016 -0.010 -12.6 7.2 4.8 0.2
H 0.935 -1.347 -0.723 -0.012 -0.031 -0.042 -0.7 -14.5 9.4 0.0
H 1.044 -0.212 -2.086 0.025 -0.009 -0.016 -4.7 -1.4 11.7 0.1

Sum of the work: 7.2 kcal/mol. Energy above the relaxed shape: 7.4 kcal/mol